# Dissociation curves (calculated, isolated molecules, molecules kept rigid in the shapes that they have in contact, zero with the same shapes far apart, from a machine-learned potential, ±0.4 kJ/mol)

## CC=C=CO and benzene, c1ccccc1, C···C

{"distance_angstrom": 3.18, "energy_kj_per_mol": -7}
{"distance_angstrom": 3.38, "energy_kj_per_mol": -13}
{"distance_angstrom": 3.58, "energy_kj_per_mol": -14}
{"distance_angstrom": 3.78, "energy_kj_per_mol": -14}
{"distance_angstrom": 3.98, "energy_kj_per_mol": -12}
{"distance_angstrom": 4.28, "energy_kj_per_mol": -10}
{"distance_angstrom": 4.58, "energy_kj_per_mol": -7}
{"distance_angstrom": 5.08, "energy_kj_per_mol": -4}
{"distance_angstrom": 5.58, "energy_kj_per_mol": -3}
{"distance_angstrom": 6.58, "energy_kj_per_mol": -1}
{"distance_angstrom": 7.58, "energy_kj_per_mol": -1}
{"distance_angstrom": 9.58, "energy_kj_per_mol": 0}

## pyrrole, c1cc[nH]c1 and c1cnc[nH]1, H···N

{"distance_angstrom": 1.58, "energy_kj_per_mol": -16}
{"distance_angstrom": 1.78, "energy_kj_per_mol": -32}
{"distance_angstrom": 1.98, "energy_kj_per_mol": -36}
{"distance_angstrom": 2.18, "energy_kj_per_mol": -34}
{"distance_angstrom": 2.38, "energy_kj_per_mol": -30}
{"distance_angstrom": 2.68, "energy_kj_per_mol": -24}
{"distance_angstrom": 2.98, "energy_kj_per_mol": -18}
{"distance_angstrom": 3.48, "energy_kj_per_mol": -11}
{"distance_angstrom": 3.98, "energy_kj_per_mol": -8}
{"distance_angstrom": 4.98, "energy_kj_per_mol": -4}
{"distance_angstrom": 5.98, "energy_kj_per_mol": -2}
{"distance_angstrom": 7.98, "energy_kj_per_mol": -1}

## [SiH3]N1C=CCC1 and methyl formate, COC=O, Si···C

{"distance_angstrom": 3.48, "energy_kj_per_mol": -8}
{"distance_angstrom": 3.68, "energy_kj_per_mol": -18}
{"distance_angstrom": 3.88, "energy_kj_per_mol": -20}
{"distance_angstrom": 4.08, "energy_kj_per_mol": -19}
{"distance_angstrom": 4.28, "energy_kj_per_mol": -16}
{"distance_angstrom": 4.58, "energy_kj_per_mol": -12}
{"distance_angstrom": 4.88, "energy_kj_per_mol": -9}
{"distance_angstrom": 5.38, "energy_kj_per_mol": -5}
{"distance_angstrom": 5.88, "energy_kj_per_mol": -3}
{"distance_angstrom": 6.88, "energy_kj_per_mol": -1}
{"distance_angstrom": 7.88, "energy_kj_per_mol": -1}
{"distance_angstrom": 9.88, "energy_kj_per_mol": 0}

## COCCCF and acetaldehyde, CC=O, F···C

{"distance_angstrom": 2.53, "energy_kj_per_mol": -13}
{"distance_angstrom": 2.73, "energy_kj_per_mol": -19}
{"distance_angstrom": 2.93, "energy_kj_per_mol": -20}
{"distance_angstrom": 3.13, "energy_kj_per_mol": -19}
{"distance_angstrom": 3.33, "energy_kj_per_mol": -18}
{"distance_angstrom": 3.63, "energy_kj_per_mol": -15}
{"distance_angstrom": 3.93, "energy_kj_per_mol": -12}
{"distance_angstrom": 4.43, "energy_kj_per_mol": -8}
{"distance_angstrom": 4.93, "energy_kj_per_mol": -6}
{"distance_angstrom": 5.93, "energy_kj_per_mol": -3}
{"distance_angstrom": 6.93, "energy_kj_per_mol": -2}
{"distance_angstrom": 8.93, "energy_kj_per_mol": -1}